## Geometry, calculated (isolated molecules, Å, at the energy minimum)

### COC(=O)[C@@H](O)[C@H](C[C@](C)(F)CCl)c1cc([Si](C)(C)C)cnn1, C15H24ClFN2O3Si

47
C15H24ClFN2O3Si
C 3.6404 -4.1612 1.2950
O 2.4151 -3.4161 1.2249
C 2.4686 -2.1980 1.7453
O 3.4377 -1.7187 2.2856
C 1.1653 -1.4388 1.5788
O 1.2786 -0.1981 2.2322
C 0.8301 -1.2854 0.0844
C 1.8858 -0.4251 -0.6133
C 1.7463 -0.3027 -2.1241
C 2.9366 0.4082 -2.7272
F 0.6170 0.4919 -2.3931
C 1.4335 -1.6153 -2.8299
Cl 2.7006 -2.8346 -2.5201
C -0.5748 -0.7752 -0.1091
C -1.0054 0.4646 0.3791
C -2.3104 0.8520 0.1419
Si -3.0324 2.4849 0.7337
C -3.6157 3.4419 -0.7574
C -1.7031 3.4200 1.6455
C -4.4723 2.1117 1.8599
C -3.0771 -0.0734 -0.5874
N -2.6383 -1.2423 -1.0346
N -1.3729 -1.5943 -0.7910
H 3.9318 -4.3037 2.3316
H 3.4275 -5.1092 0.8169
H 4.4268 -3.6301 0.7658
H 0.3740 -2.0308 2.0472
H 2.1798 -0.1624 2.5802
H 0.8443 -2.2935 -0.3307
H 2.8757 -0.8386 -0.4075
H 1.8747 0.5857 -0.2029
H 3.0970 1.3575 -2.2198
H 3.8321 -0.2018 -2.6279
H 2.7553 0.6000 -3.7834
H 0.4889 -2.0232 -2.4805
H 1.3933 -1.4569 -3.9034
H -0.3146 1.0840 0.9342
H -4.3534 2.8745 -1.3266
H -2.7850 3.6719 -1.4252
H -4.0794 4.3828 -0.4569
H -1.3213 2.8478 2.4921
H -2.0990 4.3606 2.0314
H -0.8626 3.6572 0.9920
H -4.9486 3.0327 2.1999
H -5.2288 1.5155 1.3477
H -4.1481 1.5546 2.7395
H -4.1133 0.1290 -0.8329

Rotational constants (GHz): 0.338, 0.131, 0.114

### COC(=O)[C@@H](O)[C@@H](/N=C\c1ccccc1)c1cc(N(C)C)ccn1, C18H21N3O3

45
C18H21N3O3
C -0.4384 1.3033 4.6709
O -0.7576 1.3159 3.2787
C -1.8181 0.5658 2.9433
O -2.4621 -0.0753 3.7311
C -2.0884 0.6353 1.4490
O -2.5815 1.9234 1.1769
C -0.7892 0.3471 0.6677
N -0.2540 -0.9011 1.1793
C 0.9480 -0.9633 1.5975
C 2.0068 0.0735 1.5848
C 2.2728 0.8646 0.4653
C 3.2862 1.8148 0.5062
C 4.0393 1.9861 1.6628
C 3.7919 1.1891 2.7760
C 2.7897 0.2285 2.7304
C -1.0790 0.2547 -0.8141
C -0.7686 -0.8792 -1.5450
C -1.0401 -0.9146 -2.9250
N -0.7220 -2.0022 -3.6878
C -0.3222 -3.2306 -3.0314
C -1.2275 -2.0833 -5.0419
C -1.6494 0.2274 -3.4747
C -1.9293 1.3011 -2.6503
N -1.6539 1.3468 -1.3446
H -1.2544 1.7279 5.2502
H -0.2584 0.2846 5.0075
H 0.4576 1.9059 4.7694
H -2.8247 -0.1427 1.2293
H -2.4360 2.0697 0.2257
H -0.1357 1.2066 0.8355
H 1.2385 -1.9093 2.0546
H 1.6999 0.7251 -0.4419
H 3.4862 2.4223 -0.3650
H 4.8218 2.7309 1.6931
H 4.3825 1.3110 3.6729
H 2.6007 -0.4009 3.5910
H -0.3391 -1.7218 -1.0291
H -0.0804 -3.9681 -3.7904
H -1.1101 -3.6333 -2.3880
H 0.5677 -3.0702 -2.4247
H -2.3214 -2.0974 -5.0772
H -0.8537 -2.9931 -5.5010
H -0.8747 -1.2408 -5.6350
H -1.9121 0.2860 -4.5184
H -2.4079 2.1799 -3.0635

Rotational constants (GHz): 0.326, 0.161, 0.131

### COC(=O)[C@@H](O)[C@H](/N=C/c1ccccc1)c1cc(N(C)C)ccn1, C18H21N3O3

45
C18H21N3O3
C -1.2824 -2.2922 3.0134
O -2.0102 -1.5335 2.0457
C -1.9385 -2.0168 0.7984
O -1.3314 -3.0126 0.4982
C -2.6962 -1.1417 -0.1946
O -3.9252 -0.6896 0.2947
C -1.8059 0.0367 -0.6705
N -0.6396 -0.5012 -1.3305
C -0.5412 -0.3131 -2.5837
C 0.5754 -0.8552 -3.3680
C 1.4830 -1.7536 -2.7991
C 2.5315 -2.2498 -3.5579
C 2.6847 -1.8564 -4.8872
C 1.7806 -0.9696 -5.4586
C 0.7254 -0.4736 -4.7002
C -1.4182 0.9333 0.4871
C -0.0948 1.1151 0.8480
C 0.2174 1.9440 1.9397
N 1.5133 2.1796 2.3125
C 1.7670 2.8150 3.5883
C 2.5634 1.3540 1.7510
C -0.8687 2.5202 2.6221
C -2.1529 2.2652 2.1777
N -2.4532 1.4982 1.1275
H -1.6418 -3.3176 3.0385
H -1.4580 -1.7995 3.9630
H -0.2223 -2.2948 2.7703
H -2.8869 -1.7771 -1.0588
H -3.7486 0.1341 0.7824
H -2.4406 0.6220 -1.3494
H -1.2887 0.2680 -3.1378
H 1.3381 -2.0564 -1.7716
H 3.2286 -2.9498 -3.1196
H 3.5041 -2.2461 -5.4746
H 1.8942 -0.6676 -6.4899
H 0.0160 0.2153 -5.1411
H 0.6645 0.5995 0.2841
H 1.3833 2.2287 4.4297
H 2.8387 2.9376 3.7107
H 1.3125 3.8039 3.6222
H 2.4528 0.2986 2.0207
H 2.5731 1.4308 0.6654
H 3.5208 1.7102 2.1192
H -0.7292 3.1543 3.4826
H -2.9942 2.7034 2.6998

Rotational constants (GHz): 0.302, 0.154, 0.127

### COC(=O)[C@@H](O)[C@@](O)(Cl)Cc1nc(C(F)(F)C(C)(C)C)sc1Cl, C13H17Cl2F2NO4S

40
C13H17Cl2F2NO4S
C 2.9226 0.9111 -4.5787
O 2.3086 0.7668 -3.2887
C 2.9022 -0.1042 -2.4860
O 3.9041 -0.7178 -2.7797
C 2.1365 -0.2634 -1.1821
O 1.1917 -1.2857 -1.3985
C 3.0756 -0.6069 -0.0122
O 3.9375 -1.6360 -0.2599
Cl 4.0009 0.9599 0.2914
C 2.3256 -0.9661 1.2674
C 1.2409 -0.0169 1.6417
N 0.0650 -0.0135 0.9226
C -0.7688 0.8773 1.3724
C -2.1319 1.1233 0.7731
F -1.9715 1.3240 -0.5619
F -2.5723 2.3110 1.2900
C -3.1906 0.0423 1.0159
C -4.5116 0.5312 0.4185
C -2.7760 -1.2623 0.3371
C -3.3475 -0.1780 2.5192
S -0.2096 1.7933 2.7135
C 1.2550 0.8968 2.6563
Cl 2.5111 1.1915 3.7674
H 2.9214 -0.0426 -5.0986
H 2.3179 1.6395 -5.1043
H 3.9445 1.2619 -4.4670
H 1.6463 0.6847 -0.9656
H 0.4585 -1.0859 -0.7980
H 4.2441 -1.5445 -1.1780
H 1.8960 -1.9535 1.0965
H 3.0616 -1.0453 2.0643
H -4.4141 0.7194 -0.6490
H -5.2681 -0.2396 0.5614
H -4.8552 1.4425 0.9032
H -3.5714 -1.9940 0.4760
H -2.6260 -1.1217 -0.7320
H -1.8622 -1.6682 0.7656
H -3.6077 0.7468 3.0326
H -4.1472 -0.8976 2.6907
H -2.4362 -0.5795 2.9634

Rotational constants (GHz): 0.274, 0.148, 0.112

### COC(=O)[C@@H](O)[C@](O)(Cl)Cc1nc(C(F)(F)C(C)(C)C)sc1Cl, C13H17Cl2F2NO4S

40
C13H17Cl2F2NO4S
C -4.3401 -1.4977 -3.5539
O -3.5785 -0.4766 -2.8922
C -4.2240 0.1446 -1.9195
O -5.3788 -0.0427 -1.6221
C -3.3749 1.1744 -1.1874
O -4.2117 1.9583 -0.3919
C -2.2550 0.5266 -0.3505
O -1.3515 -0.0424 -1.2118
Cl -3.0203 -0.7519 0.7154
C -1.6269 1.5655 0.5791
C -0.5742 0.9794 1.4570
N 0.4096 0.1869 0.9104
C 1.2317 -0.2528 1.8169
C 2.4096 -1.1494 1.5216
F 1.9481 -2.2650 0.8983
F 2.8916 -1.5601 2.7349
C 3.5509 -0.5282 0.7085
C 4.0278 0.7439 1.4068
C 4.6917 -1.5452 0.6394
C 3.0756 -0.2021 -0.7065
S 0.8911 0.2583 3.4205
C -0.4589 1.1263 2.8091
Cl -1.4830 2.0124 3.8436
H -5.2311 -1.0688 -4.0040
H -3.6796 -1.9031 -4.3103
H -4.6281 -2.2641 -2.8398
H -2.8688 1.8033 -1.9238
H -5.0412 1.4662 -0.3175
H -0.5404 -0.2279 -0.7085
H -2.4063 2.0264 1.1780
H -1.1870 2.3344 -0.0624
H 3.2466 1.5042 1.4316
H 4.3496 0.5411 2.4278
H 4.8754 1.1540 0.8588
H 5.5001 -1.1246 0.0425
H 4.3656 -2.4702 0.1676
H 5.0810 -1.7766 1.6286
H 2.7032 -1.0915 -1.2117
H 3.9211 0.1844 -1.2750
H 2.2902 0.5500 -0.7073

Rotational constants (GHz): 0.317, 0.123, 0.099

### COC(=O)[C@@H](O)[C@@]1(C(C)C)NC[C@H](C)CO1, C11H21NO4

37
C11H21NO4
C 0.5499 3.3159 2.6352
O -0.3456 2.3781 2.0286
C -0.3858 2.4373 0.7002
O 0.1866 3.2634 0.0331
C -1.2942 1.3861 0.0901
O -1.8646 1.9186 -1.0815
C -0.5050 0.0798 -0.2081
C -1.4329 -1.1593 -0.1528
C -1.9248 -1.4566 1.2604
C -2.6116 -1.0498 -1.1162
N 0.1588 0.2712 -1.4871
C 1.1221 -0.7666 -1.8245
C 2.1744 -0.8353 -0.7296
C 3.1654 -1.9621 -0.9647
C 1.4614 -1.0079 0.5993
O 0.4829 -0.0001 0.8058
H 1.5652 3.1363 2.2910
H 0.2605 4.3326 2.3831
H 0.4702 3.1454 3.7022
H -2.0966 1.1762 0.7936
H -1.2031 2.5340 -1.4244
H -0.8312 -2.0123 -0.4747
H -1.1016 -1.5194 1.9684
H -2.6122 -0.6878 1.6149
H -2.4664 -2.4025 1.2707
H -3.2700 -0.2237 -0.8498
H -2.2912 -0.8965 -2.1460
H -3.1950 -1.9698 -1.0841
H -0.5353 0.3915 -2.2102
H 1.5847 -0.5013 -2.7753
H 0.6722 -1.7637 -1.9485
H 2.6933 0.1256 -0.7071
H 2.6578 -2.9280 -0.9885
H 3.9166 -1.9977 -0.1758
H 3.6836 -1.8335 -1.9146
H 2.1545 -0.9128 1.4340
H 1.0073 -2.0054 0.6526

Rotational constants (GHz): 0.643, 0.447, 0.363